Bonds broken and formed, computed (gas phase, 298.15 K, bond dissociation enthalpies in kcal/mol, machine-learned potential, ±0.6 kcal/mol)

CC(=O)c1ccc(C2CC2)o1 + hydrogen chloride, Cl → CC(=O)c1ccc(C2(Cl)CC2)o1 + hydrogen, [H][H]: ΔH 16.9 kcal/mol
  broken: C-H in CC(=O)c1ccc(C2CC2)o1 94.4, Cl-H in hydrogen chloride, Cl 103.0
  formed: C-Cl in CC(=O)c1ccc(C2(Cl)CC2)o1 76.4, H-H in hydrogen, [H][H] 104.1

COC(=O)c1cccc(C=CCF)c1 + hydrogen peroxide, OO → OC=CCF + COC(=O)c1cccc(O)c1: ΔH -55.2 kcal/mol
  broken: C-C in COC(=O)c1cccc(C=CCF)c1 117.4, O-O in hydrogen peroxide, OO 50.1
  formed: C-O in OC=CCF 110.8, C-O in COC(=O)c1cccc(O)c1 111.9